# Calculated bonds broken and formed (gas phase, 298.15 K, bond dissociation enthalpies in kJ/mol, ±2 kJ/mol)

C#CCS(C)(=O)=O + S -> CS(=O)(=O)CC#CS + [H][H]: ΔH 50.1 kJ/mol
  broken: C-H in C#CCS(C)(=O)=O 561.1, S-H in S 380.5
  formed: C-S in CS(=O)(=O)CC#CS 456.1, H-H in [H][H] 435.4

C#CCc1ccc(C#N)cc1 + ClCl -> N#Cc1ccc(CC#CCl)cc1 + Cl: ΔH -90.1 kJ/mol
  broken: C-H in C#CCc1ccc(C#N)cc1 558.8, Cl-Cl in ClCl 242.0
  formed: C-Cl in N#Cc1ccc(CC#CCl)cc1 459.8, H-Cl in Cl 431.1

C#CCc1ccc(C(F)(F)F)cc1 + O -> OC#CCc1ccc(C(F)(F)F)cc1 + [H][H]: ΔH 112.3 kJ/mol
  broken: C-H in C#CCc1ccc(C(F)(F)F)cc1 556.3, O-H in O 496.4
  formed: C-O in OC#CCc1ccc(C(F)(F)F)cc1 505.0, H-H in [H][H] 435.4

C#CCc1cccs1 + [H][H] -> Cc1cccs1 + C#C: ΔH -32.2 kJ/mol
  broken: C-C in C#CCc1cccs1 453.6, H-H in [H][H] 435.4
  formed: C-H in Cc1cccs1 364.0, C-H in C#C 557.2

C(#CC1CCC1)CC1CC1 + N -> NC1CC1 + CC#CC1CCC1: ΔH 33.6 kJ/mol
  broken: C-C in C(#CC1CCC1)CC1CC1 364.1, N-H in N 448.6
  formed: C-N in NC1CC1 400.2, C-H in CC#CC1CCC1 378.9